# Tautomers, calculated (isolated molecules, 298.15 K, machine-learned potential, ±0.3 kcal/mol)

tautomer A           tautomer B           ΔH (A to B) (kcal/mol)  ΔG (A to B) (kcal/mol)
OC=CC(O)c1ccc(F)cc1  O=CCC(O)c1ccc(F)cc1  -8.0                    -8.2
CC(O)=NC(O)Cl        CC(=O)NC(O)Cl        -11.1                   -11.5
C=C(O)NC(O)Cl        CC(=O)NC(O)Cl        -24.7                   -25.0